## Conformers of CP(C)/C=C/C=N/[N+](=O)[O-] (calculated, isolated molecules, atoms numbered as in the SMILES, hydrogens last, machine-learned potential, ±0.1 kcal/mol)

conformer  shape                                                   energy above the lowest (kcal/mol)
1          C1-P2-C4-C5 -23°; C4-C5-C6-N7 -180°; C6-N7-N8-O9 149°   0.00
2          C1-P2-C4-C5 -25°; C4-C5-C6-N7 -180°; C6-N7-N8-O9 -163°  0.03
3          C1-P2-C4-C5 127°; C4-C5-C6-N7 -2°; C6-N7-N8-O9 155°     2.68
4          C1-P2-C4-C5 -129°; C4-C5-C6-N7 5°; C6-N7-N8-O9 -39°     3.85